**Conformers (calculated, isolated molecules, atoms numbered as in the SMILES, hydrogens last, machine-learned potential, ±0.4 kJ/mol)**

C[Si](C)(C)[C@@H]1[C@@H]2CCCC[C@]2(CCC2CCCC2)N[C@@H]1S(N)(=O)=O:

conformer: shape | energy above the lowest (kJ/mol)
- 1: C1-Si2-C5-C6 -162°; C10-C11-C12-C13 -69°; C11-C12-C13-C14 -179°; C12-C13-C14-C15 -62°; N19-C20-S21-N22 55° | 0.00
- 2: C1-Si2-C5-C6 -55°; C10-C11-C12-C13 -59°; C11-C12-C13-C14 -173°; C12-C13-C14-C15 -62°; N19-C20-S21-N22 55° | 0.79
- 3: C1-Si2-C5-C6 75°; C10-C11-C12-C13 56°; C11-C12-C13-C14 173°; C12-C13-C14-C15 -179°; N19-C20-S21-N22 51° | 5.92
- 4: C1-Si2-C5-C6 75°; C10-C11-C12-C13 -71°; C11-C12-C13-C14 -177°; C12-C13-C14-C15 -56°; N19-C20-S21-N22 -59° | 10.21
- 5: C1-Si2-C5-C6 75°; C10-C11-C12-C13 -87°; C11-C12-C13-C14 65°; C12-C13-C14-C15 156°; N19-C20-S21-N22 -54° | 10.24

C[Si](C)(C)[C@@H]1[C@H](S(N)(=O)=O)N[C@]2(CCC3CCCC3)CCCC[C@@H]12:

- 1: C1-Si2-C5-C6 75°; C5-C6-S7-N8 -52°; C6-S7-N8-H36 -127°; N11-C12-C13-C14 -67°; C12-C13-C14-C15 163°; N11 on C12 equatorial; C13 on C12 axial; C5 on C24 equatorial | 0.00
- 2: C1-Si2-C5-C6 -34°; C5-C6-S7-N8 84°; C6-S7-N8-H36 120°; N11-C12-C13-C14 -60°; C12-C13-C14-C15 -177°; N11 on C12 equatorial; C13 on C12 axial; C5 on C24 equatorial | 0.51
- 3: C1-Si2-C5-C6 -50°; C5-C6-S7-N8 -169°; C6-S7-N8-H36 -73°; N11-C12-C13-C14 -54°; C12-C13-C14-C15 -172° | 5.40
- 4: C1-Si2-C5-C6 -165°; C5-C6-S7-N8 -172°; C6-S7-N8-H36 93°; N11-C12-C13-C14 -58°; C12-C13-C14-C15 -179° | 11.36

C[Si](C)(C)[C@@H]1[C@H]2CCCC[C@@]2(CCC2CCCC2)N[C@H]1S(N)(=O)=O:

- 1: C1-Si2-C5-C6 -148°; C10-C11-C12-C13 55°; C11-C12-C13-C14 168°; C12-C13-C14-C15 62°; N19-C20-S21-N22 -46°; C5 on C6 axial; C12 on C11 axial; N19 on C11 equatorial | 0.00
- 2: C1-Si2-C5-C6 -134°; C10-C11-C12-C13 56°; C11-C12-C13-C14 169°; C12-C13-C14-C15 -180°; N19-C20-S21-N22 55°; C5 on C6 axial; C12 on C11 axial; N19 on C11 equatorial | 4.59
- 3: C1-Si2-C5-C6 -59°; C10-C11-C12-C13 60°; C11-C12-C13-C14 176°; C12-C13-C14-C15 63°; N19-C20-S21-N22 -161° | 8.31
- 4: C1-Si2-C5-C6 93°; C10-C11-C12-C13 57°; C11-C12-C13-C14 176°; C12-C13-C14-C15 -63°; N19-C20-S21-N22 59° | 9.11
- 5: C1-Si2-C5-C6 -24°; C10-C11-C12-C13 173°; C11-C12-C13-C14 180°; C12-C13-C14-C15 -64°; N19-C20-S21-N22 62° | 11.37

C[Si](C)(C)[C@@H]1[C@@H]2CCCCC[C@]2(F)[C@@H](F)[C@@H](C#N)[C@]1(N)S(C)(=O)=O:

- 1: C1-Si2-C5-C6 -67°; C16-C19-N20-H48 54°; C16-C19-S21-C22 69°; Si2 on C5 equatorial; C7 on C6 axial; C11 on C12 equatorial; F13 on C12 axial; F15 on C14 equatorial; C17 on C16 axial; N20 on C19 equatorial; S21 on C19 axial | 0.00
- 2: C1-Si2-C5-C6 171°; C16-C19-N20-H48 95°; C16-C19-S21-C22 81°; Si2 on C5 equatorial; C7 on C6 axial; C11 on C12 equatorial; F13 on C12 axial; F15 on C14 equatorial; C17 on C16 axial; N20 on C19 equatorial; S21 on C19 axial | 8.20
- 3: C1-Si2-C5-C6 -71°; C16-C19-N20-H48 -171°; C16-C19-S21-C22 73°; Si2 on C5 equatorial; C7 on C6 axial; C11 on C12 equatorial; F13 on C12 axial; F15 on C14 equatorial; C17 on C16 axial; N20 on C19 equatorial; S21 on C19 axial | 10.93
- 4: C1-Si2-C5-C6 178°; C16-C19-N20-H48 69°; C16-C19-S21-C22 177°; Si2 on C5 equatorial; C7 on C6 axial; C11 on C12 equatorial; F13 on C12 axial; F15 on C14 equatorial; C17 on C16 axial; N20 on C19 equatorial; S21 on C19 axial | 13.60
- 5: C1-Si2-C5-C6 44°; C16-C19-N20-H48 -171°; C16-C19-S21-C22 78°; Si2 on C5 equatorial; C7 on C6 axial; C11 on C12 equatorial; F13 on C12 axial; F15 on C14 equatorial; C17 on C16 axial; N20 on C19 equatorial; S21 on C19 axial | 24.45

C[Si](C)(C)[C@@H]1C[C@@H](B(O)O)CC[C@H]1NC(=O)c1ccccc1:

- 1: C1-Si2-C5-C6 52°; C6-C7-B8-O9 87°; C7-B8-O9-H36 -177°; C7-B8-O10-H37 -3°; C12-C13-N14-C15 -160°; Si2 on C5 axial; B8 on C7 equatorial; N14 on C13 axial | 0.00
- 2: C1-Si2-C5-C6 -156°; C6-C7-B8-O9 6°; C7-B8-O9-H36 -1°; C7-B8-O10-H37 2°; C12-C13-N14-C15 -160°; Si2 on C5 axial; B8 on C7 equatorial; N14 on C13 axial | 9.26
- 3: C1-Si2-C5-C6 53°; C6-C7-B8-O9 -66°; C7-B8-O9-H36 178°; C7-B8-O10-H37 -179°; C12-C13-N14-C15 -160°; Si2 on C5 axial; B8 on C7 equatorial; N14 on C13 axial | 10.55
- 4: C1-Si2-C5-C6 -160°; C6-C7-B8-O9 -144°; C7-B8-O9-H36 -177°; C7-B8-O10-H37 178°; C12-C13-N14-C15 -161°; Si2 on C5 axial; B8 on C7 equatorial; N14 on C13 axial | 12.72
- 5: C1-Si2-C5-C6 172°; C6-C7-B8-O9 89°; C7-B8-O9-H36 -177°; C7-B8-O10-H37 176°; C12-C13-N14-C15 -87° | 22.95

C[Si](C)(C)[C@@H]1C[C@@H](C#Cn2nnc(S(C)(=O)=O)n2)CCN1:

- 1: C1-Si2-C5-C6 -68°; N12-C13-S14-C15 -171°; Si2 on C5 equatorial; C8 on C7 axial | 0.00
- 2: C1-Si2-C5-C6 73°; N12-C13-S14-C15 -36°; Si2 on C5 equatorial; C8 on C7 axial | 1.15
- 3: C1-Si2-C5-C6 -167°; N12-C13-S14-C15 -40°; Si2 on C5 equatorial; C8 on C7 axial | 1.18
- 4: C1-Si2-C5-C6 -46°; N12-C13-S14-C15 -37°; Si2 on C5 equatorial; C8 on C7 axial | 1.20
- 5: C1-Si2-C5-C6 75°; N12-C13-S14-C15 156°; Si2 on C5 equatorial; C8 on C7 axial | 4.34